Relaxed molecules: calculated positions (Å); atoms in the order of the SMILES, hydrogens last

# Nc1ccc(N2C[C@@H]2C2CC2)cc1

27
Nc1ccc(N2C[C@@H]2C2CC2)cc1
N 1.746 -4.327 -0.730
C 1.381 -2.998 -0.470
C 2.317 -1.969 -0.563
C 1.940 -0.646 -0.371
C 0.619 -0.318 -0.084
N 0.243 1.018 0.195
C 0.597 2.045 -0.782
C -0.814 1.608 -0.617
C -1.833 2.431 0.094
C -2.502 1.871 1.317
C -1.519 3.003 1.444
C -0.320 -1.345 0.008
C 0.056 -2.666 -0.185
H 2.716 -4.520 -0.544
H 1.161 -5.003 -0.263
H 3.349 -2.206 -0.792
H 2.681 0.140 -0.437
H 0.912 2.988 -0.360
H 1.123 1.718 -1.671
H -1.197 0.969 -1.406
H -2.447 3.038 -0.559
H -2.165 0.901 1.654
H -3.550 2.079 1.469
H -1.901 3.985 1.676
H -0.555 2.757 1.861
H -1.350 -1.103 0.233
H -0.689 -3.450 -0.120

# F[C@@H]1C=CCC1

13
F[C@@H]1C=CCC1
F -1.140 1.863 0.231
C -0.056 1.173 -0.337
C -0.585 0.086 -1.223
C -0.484 -1.104 -0.628
C 0.163 -1.013 0.727
C 0.714 0.422 0.744
H 0.536 1.929 -0.847
H -1.048 0.280 -2.178
H -0.851 -2.033 -1.042
H 0.945 -1.758 0.867
H -0.580 -1.179 1.509
H 0.617 0.923 1.705
H 1.769 0.410 0.472

# CC(=O)NCSC(=O)C[C@@H]1CO1

23
CC(=O)NCSC(=O)C[C@@H]1CO1
C 1.909 2.384 -1.828
C 1.256 1.100 -2.273
O 1.830 0.276 -2.958
N -0.049 0.948 -1.898
C -0.756 -0.254 -2.196
S -0.578 -1.554 -0.930
C -1.442 -0.733 0.368
O -1.909 0.381 0.251
C -1.504 -1.507 1.661
C -0.672 -0.810 2.706
C 0.718 -1.200 2.934
O -0.322 -1.601 3.836
H 2.930 2.169 -1.528
H 1.941 3.065 -2.676
H 1.377 2.867 -1.011
H -0.443 1.542 -1.190
H -0.360 -0.682 -3.112
H -1.818 -0.048 -2.291
H -2.547 -1.538 1.980
H -1.145 -2.527 1.530
H -0.972 0.204 2.940
H 1.417 -0.481 3.339
H 1.141 -2.002 2.342

# CC(=O)[C@@](O)(C#N)Cc1cccs1

22
CC(=O)[C@@](O)(C#N)Cc1cccs1
C -0.524 1.518 1.704
C -1.054 0.161 1.365
O -1.034 -0.780 2.122
C -1.655 -0.070 -0.044
O -2.052 -1.401 -0.163
C -2.822 0.830 -0.188
N -3.701 1.574 -0.294
C -0.637 0.267 -1.150
C 0.681 -0.413 -0.963
C 1.900 0.197 -0.825
C 2.973 -0.723 -0.680
C 2.544 -2.018 -0.715
S 0.849 -2.126 -0.917
H -1.216 2.296 1.385
H -0.350 1.578 2.773
H 0.420 1.665 1.177
H -1.901 -1.794 0.713
H -1.106 -0.023 -2.092
H -0.475 1.344 -1.183
H 2.021 1.271 -0.846
H 4.005 -0.437 -0.558
H 3.133 -2.914 -0.621